Computed positions (nm), relaxed molecules. Atoms in no particular order

24
C9H12O3
O 0.2242 -0.1206 0.0465
H -0.2569 -0.2667 0.1154
C 0.3138 0.0793 0.0887
H 0.1279 0.1905 0.0243
C 0.1807 0.0981 0.0385
H -0.1651 -0.0180 -0.1575
C 0.3343 -0.0544 0.0916
H -0.2334 0.2942 -0.0022
H -0.2908 0.1789 -0.1249
H 0.0222 -0.1567 -0.1091
O -0.1229 0.1256 -0.0159
C -0.0789 -0.1412 0.0785
H 0.4174 -0.1160 0.1206
H -0.0143 -0.2052 0.1394
O -0.2198 -0.2529 -0.0812
C 0.1312 -0.0259 0.0142
C -0.1941 -0.2263 0.0339
C 0.0009 -0.0785 -0.0358
H 0.3840 0.1551 0.1184
H -0.1458 0.2767 -0.1559
C -0.2023 0.2237 -0.0787
H -0.0166 0.0753 -0.1854
H -0.1170 -0.0639 0.1455
C -0.0790 0.0283 -0.1085

Bonds of each atom but hydrogen, with their lengths:
O1: C7 0.1362, C16 0.1366
C3: C5 0.1435, C7 0.1353, H19 0.1075
C5: C3 0.1435, H4 0.1074, C16 0.1357
C7: O1 0.1362, C3 0.1353, H13 0.1074
O11: C21 0.1410, C24 0.1413
C12: H14 0.1094, C17 0.1500, C18 0.1529, H23 0.1092
O15: C17 0.1209
C16: O1 0.1366, C5 0.1357, C18 0.1491
C17: H2 0.1105, C12 0.1500, O15 0.1209
C18: H10 0.1093, C12 0.1529, C16 0.1491, C24 0.1519
C21: H8 0.1086, H9 0.1094, O11 0.1410, H20 0.1094
C24: H6 0.1094, O11 0.1413, C18 0.1519, H22 0.1096

Double bond: O15=C17
Aromatic bonds: O1:C7, O1:C16, C3:C5, C3:C7, C5:C16

SMILES: COC[C@H](CC=O)c1ccco1

Atoms in the order of the SMILES: C21, O11, C24, C18, C12, C17, O15, C16, C5, C3, C7, O1


22
C10H7F4N
H -0.0675 0.2090 -0.0344
C 0.0833 0.0612 0.2308
F -0.2959 -0.1979 -0.3315
F 0.2155 0.0247 0.4219
C -0.0764 -0.0564 -0.2209
C -0.0112 0.1366 0.0228
H -0.1487 -0.0989 -0.1511
C 0.0091 0.1542 0.1589
H -0.0279 -0.0349 -0.4324
C 0.1006 0.0776 0.3785
H 0.1597 -0.1528 -0.0207
F 0.0994 0.2062 0.4154
C 0.0420 0.0250 -0.0417
H -0.0322 0.2406 0.2090
C 0.1371 -0.0498 0.1666
C -0.0992 -0.0766 -0.3629
C -0.2035 -0.1437 -0.4115
N 0.0256 0.0092 -0.1808
C 0.1171 -0.0677 0.0305
F 0.0022 0.0171 0.4472
H 0.1950 -0.1218 0.2227
H -0.2238 -0.1609 -0.5161

Bonds of each atom but hydrogen, with their lengths:
C2: C8 0.1390, C10 0.1496, C15 0.1391
F3: C17 0.1337
F4: C10 0.1337
C5: H7 0.1091, C16 0.1452, N18 0.1277
C6: H1 0.1081, C8 0.1387, C13 0.1394
C8: C2 0.1390, C6 0.1387, H14 0.1081
C10: C2 0.1496, F4 0.1337, F12 0.1338, F20 0.1344
F12: C10 0.1338
C13: C6 0.1394, N18 0.1410, C19 0.1394
C15: C2 0.1391, C19 0.1387, H21 0.1081
C16: C5 0.1452, H9 0.1079, C17 0.1332
C17: F3 0.1337, C16 0.1332, H22 0.1079
N18: C5 0.1277, C13 0.1410
C19: H11 0.1081, C13 0.1394, C15 0.1387
F20: C10 0.1344

Double bonds: C5=N18, C16=C17
Aromatic bonds: C2:C8, C2:C15, C6:C8, C6:C13, C13:C19, C15:C19

SMILES: F/C=C\C=N\c1ccc(C(F)(F)F)cc1

Atoms in the order of the SMILES: F3, C17, C16, C5, N18, C13, C19, C15, C2, C10, F12, F20, F4, C8, C6


18
C6H9BrO2
H -0.2334 0.0439 -0.1706
C 0.0692 -0.0955 0.0767
C -0.1517 0.0183 0.0316
C -0.0620 -0.0970 -0.0021
O 0.1975 -0.0466 -0.1711
H 0.0977 0.1209 0.0770
H -0.3267 0.1327 -0.0394
Br 0.3108 0.0323 0.1640
C 0.1505 0.0296 0.0510
H 0.2554 0.1370 -0.1117
C -0.2360 0.0818 -0.0693
H -0.1147 -0.1900 0.0202
H 0.1289 -0.1824 0.0493
C 0.2053 0.0415 -0.0893
H -0.1829 0.0264 0.1353
H 0.0484 -0.1019 0.1836
O -0.1149 0.1448 -0.0259
H -0.0412 -0.0958 -0.1091

Bonds of each atom but hydrogen, with their lengths:
C2: C4 0.1531, C9 0.1514, H13 0.1089, H16 0.1091
C3: C4 0.1499, C11 0.1460, H15 0.1086, O17 0.1437
C4: C2 0.1531, C3 0.1499, H12 0.1092, H18 0.1090
O5: C14 0.1205
Br8: C9 0.1961
C9: C2 0.1514, H6 0.1086, Br8 0.1961, C14 0.1511
C11: H1 0.1082, C3 0.1460, H7 0.1082, O17 0.1432
C14: O5 0.1205, C9 0.1511, H10 0.1101
O17: C3 0.1437, C11 0.1432

Double bond: O5=C14

SMILES: O=C[C@H](Br)CC[C@@H]1CO1

Atoms in the order of the SMILES: O5, C14, C9, Br8, C2, C4, C3, C11, O17


18
C7H9BrO
H 0.0878 -0.2198 0.0749
O -0.1534 0.1287 0.2264
H 0.0992 0.0236 0.0790
H -0.1609 -0.0805 -0.0453
C -0.0069 0.0392 0.0567
C -0.0550 -0.0808 -0.0226
H -0.0550 -0.3025 -0.0017
H -0.0099 -0.1787 -0.2163
H -0.1258 0.2063 -0.0244
H 0.1326 -0.0960 -0.1384
C 0.0081 -0.2151 0.0022
H -0.0657 -0.0506 0.2499
Br 0.2533 0.1917 -0.0767
C -0.0250 0.1672 -0.0179
C 0.0702 0.2382 -0.0773
C 0.0353 -0.1412 -0.1260
C -0.0806 0.0402 0.1888
H 0.0514 0.3299 -0.1308

Bonds of each atom but hydrogen, with their lengths:
O2: C17 0.1206
C5: H3 0.1095, C6 0.1517, C14 0.1493, C17 0.1513
C6: H4 0.1083, C5 0.1517, C11 0.1504, C16 0.1500
C11: H1 0.1080, C6 0.1504, H7 0.1079, C16 0.1505
Br13: C15 0.1889
C14: C5 0.1493, H9 0.1083, C15 0.1328
C15: Br13 0.1889, C14 0.1328, H18 0.1078
C16: C6 0.1500, H8 0.1077, H10 0.1080, C11 0.1505
C17: O2 0.1206, C5 0.1513, H12 0.1105

Double bonds: O2=C17, C14=C15

SMILES: O=C[C@H](/C=C\Br)C1CC1

Atoms in the order of the SMILES: O2, C17, C5, C14, C15, Br13, C6, C11, C16